Tautomers, calculated (isolated molecules, 298.15 K, ±0.2 to 0.7 kcal/mol)

tautomer A,tautomer B,ΔH (A to B) (kcal/mol),ΔG (A to B) (kcal/mol)
O=C(CF)Nc1cccc(F)c1,OC(CF)=Nc1cccc(F)c1,15.1,14.8
O=C(CF)Nc1cccc(F)c1,OC(=CF)Nc1cccc(F)c1,27.6,27.4
C#Cc1nc2ccc(C(=O)OC)cc2[nH]1,C#CC1=Nc2cc(=C(O)OC)ccc2=N1,42.0,41.8
C#Cc1nc2ccc(C(=O)OC)cc2[nH]1,C#CC1=NC2=CC(C(=O)OC)C=CC2=N1,37.4,37.0
C#Cc1nc2ccc(C(=O)OC)cc2[nH]1,C#Cc1nc2cc(C(=O)OC)ccc2[nH]1,0.0,-0.1
CS(=O)C1NC(=O)C1c1ccc(Cl)cc1,CS(=O)C1N=C(O)C1c1ccc(Cl)cc1,14.0,14.3
CS(=O)C1NC(=O)C1c1ccc(Cl)cc1,CS(=O)C1NC(O)=C1c1ccc(Cl)cc1,24.0,24.3
SC=CCBr,S=CCCBr,2.2,2.1
O=C1C=CC=CC1C(F)F,O=C1CC=CC=C1C(F)F,-0.2,-0.6
O=C1C=CC=CC1C(F)F,Oc1ccccc1C(F)F,-17.8,-17.5